# Computed geometry and vibrations (isolated molecules, Å, at the energy minimum)

## C#CC/C=C\C(=O)OCC(C)=O, C9H10O3

22
C#CC/C=C\C(=O)OCC(C)=O C9H10O3
C 0.9302 -1.2425 5.1430
C 0.6118 -1.0671 3.9944
C 0.2450 -0.8580 2.5953
C 1.2537 -1.4523 1.6475
C 1.2241 -1.3622 0.3131
C 0.1673 -0.6492 -0.4181
O -0.8084 -0.1242 0.0637
O 0.4090 -0.6641 -1.7479
C -0.5211 0.0847 -2.5046
C -0.3514 1.5821 -2.3008
C -1.4302 2.4329 -2.9118
O 0.5835 2.0343 -1.6883
H 1.2021 -1.3894 6.1584
H 0.1347 0.2076 2.3932
H -0.7399 -1.2847 2.4017
H 2.0761 -1.9918 2.0991
H 2.0049 -1.8095 -0.2832
H -0.3244 -0.1549 -3.5486
H -1.5451 -0.1990 -2.2602
H -2.3160 2.3725 -2.2783
H -1.0981 3.4644 -2.9663
H -1.7077 2.0706 -3.9014

Harmonic vibrations (cm^-1): 12, 42, 56, 79, 106, 108, 121, 187, 256, 284, 317, 335, 369, 412, 457, 466, 573, 636, 644, 660, 669, 735, 819, 833, 860, 920, 925, 977, 992, 1013, 1048, 1095, 1109, 1194, 1228, 1234, 1261, 1306, 1321, 1389, 1407, 1441, 1443, 1466, 1476, 1487, 1691, 1772, 1803, 2181, 3044, 3059, 3065, 3091, 3115, 3123, 3166, 3178, 3216, 3464
Zero-point energy: 106.8 kcal/mol
Entropy at 298.15 K (vibrations below 60 cm^-1 counted as 60): 480.8 J/(mol K)
Rotational constants (GHz): 2.410, 0.380, 0.355

## C#CC/C=C/C(=O)OC[C@@H]1CO1, C9H10O3

22
C#CC/C=C/C(=O)OC[C@@H]1CO1 C9H10O3
C -3.1788 -3.2440 -1.1909
C -2.3493 -2.7693 -1.9238
C -1.3405 -2.1791 -2.7981
C -0.3732 -1.2650 -2.1060
C -0.3637 -0.9989 -0.8008
C 0.6493 -0.0783 -0.2471
O 1.4862 0.5176 -0.8820
O 0.5227 0.0162 1.0899
C 1.4639 0.8895 1.7305
C 1.0537 2.3212 1.6012
C 1.3743 3.2667 2.6677
O 0.0477 2.7622 2.5146
H -3.9151 -3.6659 -0.5530
H -1.8358 -1.6243 -3.5984
H -0.7790 -2.9748 -3.2936
H 0.3735 -0.7916 -2.7327
H -1.0767 -1.4369 -0.1176
H 2.4504 0.7361 1.2965
H 1.4549 0.5967 2.7768
H 0.9386 2.6939 0.5914
H 1.8971 2.9146 3.5488
H 1.4998 4.3135 2.4266

Harmonic vibrations (cm^-1): 35, 40, 68, 77, 98, 157, 181, 209, 266, 292, 321, 336, 367, 449, 550, 610, 651, 662, 691, 755, 802, 846, 874, 884, 941, 956, 963, 1009, 1016, 1042, 1068, 1106, 1162, 1166, 1190, 1203, 1242, 1283, 1306, 1322, 1337, 1369, 1387, 1465, 1466, 1477, 1536, 1714, 1774, 2183, 3036, 3067, 3080, 3113, 3147, 3170, 3173, 3209, 3212, 3462
Zero-point energy: 108.0 kcal/mol
Entropy at 298.15 K (vibrations below 60 cm^-1 counted as 60): 468.1 J/(mol K)
Rotational constants (GHz): 2.307, 0.350, 0.323

## C#CC/C=C\C(=O)OC[C@@H]1CO1, C9H10O3

22
C#CC/C=C\C(=O)OC[C@@H]1CO1 C9H10O3
C 2.7474 -0.8403 -4.5628
C 2.0902 -1.0634 -3.5781
C 1.3116 -1.3228 -2.3671
C 2.0885 -0.9572 -1.1338
C 1.6349 -0.3196 -0.0494
C 0.2509 0.1600 0.1326
O -0.6971 -0.0640 -0.5839
O 0.1685 0.9096 1.2484
C -1.1329 1.4465 1.5287
C -2.0227 0.4249 2.1599
C -3.0329 0.8451 3.1279
O -1.8278 0.2126 3.5590
H 3.3135 -0.6436 -5.4388
H 0.3653 -0.7908 -2.3970
H 1.0729 -2.3891 -2.3247
H 3.1321 -1.2477 -1.1409
H 2.3075 -0.1104 0.7695
H -0.9565 2.2623 2.2242
H -1.5750 1.8181 0.6059
H -2.1925 -0.4783 1.5879
H -3.1147 1.8937 3.3871
H -3.9312 0.2543 3.2453

Harmonic vibrations (cm^-1): 17, 30, 49, 72, 92, 136, 186, 248, 280, 307, 319, 354, 430, 451, 518, 608, 644, 657, 680, 736, 800, 834, 869, 901, 931, 947, 980, 1006, 1019, 1042, 1068, 1106, 1163, 1166, 1190, 1208, 1241, 1271, 1285, 1319, 1323, 1377, 1447, 1468, 1475, 1478, 1536, 1700, 1768, 2179, 3036, 3081, 3113, 3135, 3147, 3168, 3170, 3208, 3210, 3464
Zero-point energy: 108.1 kcal/mol
Entropy at 298.15 K (vibrations below 60 cm^-1 counted as 60): 466.9 J/(mol K)
Rotational constants (GHz): 3.621, 0.321, 0.313

## C#CC/C=C/C(=O)OCCC(=O)O, C9H10O4

23
C#CC/C=C/C(=O)OCCC(=O)O C9H10O4
C -4.4008 1.7450 1.5755
C -3.5149 1.3085 2.2650
C -2.4305 0.7816 3.0878
C -1.1666 0.4827 2.3377
C -0.9818 0.6680 1.0317
C 0.3199 0.3303 0.4209
O 1.2805 -0.1105 1.0044
O 0.3022 0.5800 -0.9020
C 1.5275 0.3040 -1.5957
C 1.6592 -1.1803 -1.8660
C 2.8656 -1.4689 -2.7095
O 3.6231 -0.6445 -3.1513
O 3.0148 -2.7893 -2.9312
H -5.1889 2.1310 0.9780
H -2.7655 -0.1296 3.5890
H -2.2047 1.4922 3.8864
H -0.3440 0.0852 2.9207
H -1.7564 1.0614 0.3895
H 2.3681 0.6672 -1.0110
H 1.4632 0.8652 -2.5219
H 0.7783 -1.5569 -2.3873
H 1.7460 -1.7370 -0.9339
H 3.8056 -2.8854 -3.4768

Harmonic vibrations (cm^-1): 30, 35, 40, 60, 84, 112, 148, 181, 197, 212, 296, 322, 334, 354, 466, 496, 527, 606, 645, 650, 654, 662, 692, 746, 813, 846, 884, 910, 955, 963, 1016, 1038, 1062, 1099, 1108, 1169, 1205, 1242, 1255, 1298, 1312, 1336, 1341, 1374, 1394, 1450, 1465, 1476, 1502, 1714, 1776, 1814, 2182, 3036, 3067, 3069, 3103, 3119, 3167, 3173, 3210, 3463, 3771
Zero-point energy: 111.1 kcal/mol
Entropy at 298.15 K (vibrations below 60 cm^-1 counted as 60): 497.3 J/(mol K)
Rotational constants (GHz): 2.431, 0.247, 0.240

## C#CC/C=C\C(=O)OCCC(=O)O, C9H10O4

23
C#CC/C=C\C(=O)OCCC(=O)O C9H10O4
C 0.9207 -3.0789 -4.0204
C 1.0769 -2.0081 -3.4911
C 1.2333 -0.7034 -2.8473
C -0.0611 0.0591 -2.8629
C -0.6293 0.7183 -1.8478
C -0.0750 0.8166 -0.4826
O 1.0194 0.4600 -0.1136
O -0.9807 1.3828 0.3378
C -0.5600 1.5529 1.6996
C -0.6561 0.2420 2.4522
C -0.3625 0.4374 3.9103
O -0.1011 1.4887 4.4346
O -0.4277 -0.7218 4.5927
H 0.7944 -4.0276 -4.4794
H 1.9825 -0.1280 -3.3976
H 1.6026 -0.8173 -1.8325
H -0.5847 0.0589 -3.8114
H -1.5770 1.2147 -1.9969
H -1.2370 2.2920 2.1144
H 0.4549 1.9403 1.7227
H 0.0473 -0.4863 2.0511
H -1.6547 -0.1855 2.3563
H -0.2253 -0.5066 5.5119

Harmonic vibrations (cm^-1): 18, 31, 41, 56, 63, 112, 141, 182, 186, 274, 303, 319, 354, 417, 466, 483, 526, 583, 645, 654, 655, 658, 680, 731, 804, 835, 901, 910, 932, 978, 1019, 1035, 1066, 1097, 1107, 1169, 1208, 1239, 1258, 1275, 1303, 1319, 1338, 1391, 1441, 1458, 1476, 1478, 1502, 1701, 1770, 1815, 2179, 3038, 3069, 3103, 3119, 3136, 3166, 3167, 3207, 3465, 3770
Zero-point energy: 111.3 kcal/mol
Entropy at 298.15 K (vibrations below 60 cm^-1 counted as 60): 498.2 J/(mol K)
Rotational constants (GHz): 1.736, 0.281, 0.255

## C#CC/C=C/C(=O)OCCC=C, C10H12O2

24
C#CC/C=C/C(=O)OCCC=C C10H12O2
C -3.6115 -2.0908 3.0189
C -3.7936 -1.7669 1.8731
C -3.9954 -1.3677 0.4838
C -2.8427 -0.6273 -0.1268
C -1.7051 -0.3229 0.4953
C -0.6480 0.4170 -0.2255
O -0.7102 0.7973 -1.3698
O 0.4143 0.6190 0.5742
C 1.5168 1.3166 -0.0260
C 2.3905 0.3700 -0.8319
C 3.5209 1.1132 -1.4714
C 4.8048 0.9343 -1.1654
H -3.4602 -2.3809 4.0286
H -4.8895 -0.7437 0.4132
H -4.2047 -2.2535 -0.1206
H -2.9621 -0.3189 -1.1588
H -1.5181 -0.5995 1.5227
H 1.1331 2.1191 -0.6533
H 2.0701 1.7369 0.8094
H 2.7764 -0.4116 -0.1768
H 1.7704 -0.0993 -1.5968
H 3.2525 1.8512 -2.2200
H 5.1072 0.2046 -0.4256
H 5.5843 1.5038 -1.6505

Harmonic vibrations (cm^-1): 34, 39, 55, 76, 89, 110, 160, 182, 209, 270, 303, 322, 343, 361, 444, 520, 608, 648, 649, 660, 691, 746, 806, 846, 884, 941, 947, 963, 964, 1011, 1016, 1025, 1044, 1065, 1082, 1190, 1206, 1242, 1272, 1302, 1310, 1326, 1336, 1345, 1374, 1425, 1460, 1466, 1492, 1503, 1695, 1715, 1775, 2182, 3036, 3050, 3066, 3080, 3100, 3141, 3144, 3152, 3173, 3210, 3236, 3464
Zero-point energy: 122.3 kcal/mol
Entropy at 298.15 K (vibrations below 60 cm^-1 counted as 60): 485.4 J/(mol K)
Rotational constants (GHz): 2.733, 0.304, 0.285